Vibrations, computed (isolated molecules, harmonic):

CSc1cccc2c(/C=C\c3cnsn3)ccnc12, C14H11N3S2

Frequencies (harmonic, cm-1): 16, 28, 43, 72, 85, 126, 145, 164, 180, 184, 220, 259, 263, 298, 388, 425, 456, 472, 483, 521, 534, 546, 561, 594, 608, 647, 704, 720, 730, 760, 781, 793, 812, 817, 836, 843, 861, 869, 900, 909, 936, 977, 983, 991, 996, 998, 999, 1060, 1089, 1119, 1174, 1199, 1226, 1246, 1251, 1269, 1305, 1320, 1343, 1377, 1398, 1409, 1428, 1435, 1467, 1488, 1501, 1513, 1538, 1601, 1622, 1640, 1688, 3052, 3142, 3157, 3161, 3169, 3189, 3189, 3193, 3201, 3213, 3230
Zero-point energy: 138.9 kcal/mol
Entropy at 298.15 K (vibrations below 60 cm^-1 counted as 60): 541.7 J/(mol K)
Rotational constants (GHz): 0.544, 0.213, 0.187

C=C[C@@H](S/C=C/[N+](=O)[O-])c1ccc(Cl)cc1, C11H10ClNO2S

Frequencies (harmonic, cm-1): 23, 31, 36, 44, 72, 107, 124, 136, 164, 225, 232, 245, 293, 313, 362, 369, 397, 414, 473, 522, 536, 619, 640, 698, 719, 724, 738, 787, 833, 836, 841, 868, 893, 951, 959, 961, 972, 983, 988, 1011, 1035, 1119, 1122, 1149, 1196, 1199, 1220, 1242, 1281, 1290, 1317, 1322, 1350, 1380, 1438, 1463, 1531, 1570, 1622, 1646, 1647, 1682, 3079, 3145, 3168, 3178, 3183, 3184, 3214, 3215, 3244, 3257
Zero-point energy: 118.4 kcal/mol
Entropy at 298.15 K (vibrations below 60 cm^-1 counted as 60): 538.4 J/(mol K)
Rotational constants (GHz): 1.338, 0.142, 0.135

C=C(C)C[C@@H](Br)c1ccncc1, C10H12BrN

Frequencies (harmonic, cm-1): 25, 44, 60, 97, 131, 176, 194, 213, 254, 360, 382, 397, 445, 518, 541, 564, 671, 693, 729, 762, 802, 835, 847, 880, 922, 963, 979, 992, 1003, 1008, 1030, 1068, 1071, 1090, 1108, 1188, 1201, 1234, 1246, 1269, 1308, 1342, 1348, 1389, 1416, 1447, 1453, 1481, 1494, 1501, 1531, 1613, 1646, 1706, 3027, 3045, 3085, 3100, 3121, 3130, 3144, 3171, 3175, 3188, 3197, 3233
Zero-point energy: 123.4 kcal/mol
Entropy at 298.15 K (vibrations below 60 cm^-1 counted as 60): 464.9 J/(mol K)
Rotational constants (GHz): 0.729, 0.563, 0.383

CN/C(=N/O)[C@@]12CNCC[C@@H]1CCC[C@@H](Cc1cnccn1)N2, C16H26N6O

Frequencies (harmonic, cm-1): 28, 38, 56, 70, 90, 100, 138, 153, 181, 185, 198, 201, 223, 234, 246, 262, 293, 306, 320, 336, 339, 362, 373, 390, 405, 420, 424, 450, 478, 500, 523, 547, 579, 588, 608, 633, 665, 682, 705, 740, 785, 792, 794, 824, 834, 848, 867, 887, 894, 918, 938, 945, 960, 975, 990, 991, 996, 1013, 1034, 1037, 1048, 1066, 1075, 1085, 1098, 1124, 1140, 1144, 1157, 1160, 1164, 1183, 1190, 1198, 1202, 1217, 1232, 1247, 1262, 1265, 1268, 1282, 1302, 1310, 1325, 1337, 1345, 1349, 1370, 1386, 1389, 1391, 1398, 1408, 1416, 1422, 1427, 1438, 1457, 1477, 1479, 1484, 1485, 1490, 1494, 1501, 1503, 1510, 1511, 1515, 1535, 1565, 1579, 1623, 1669, 2952, 2962, 3015, 3019, 3021, 3023, 3042, 3043, 3047, 3058, 3069, 3082, 3083, 3089, 3090, 3095, 3101, 3107, 3141, 3174, 3175, 3192, 3479, 3542, 3588, 3855
Zero-point energy: 269.0 kcal/mol
Entropy at 298.15 K (vibrations below 60 cm^-1 counted as 60): 614.2 J/(mol K)
Rotational constants (GHz): 0.429, 0.206, 0.185

CN/C(=N\O)[C@@]12CNCC[C@@H]1CCC[C@H](Cc1cnccn1)N2, C16H26N6O

Frequencies (harmonic, cm-1): 37, 43, 62, 78, 86, 100, 117, 150, 164, 178, 182, 193, 198, 239, 260, 287, 296, 306, 312, 318, 352, 359, 370, 394, 408, 419, 421, 446, 472, 491, 515, 544, 559, 609, 611, 647, 658, 664, 699, 743, 769, 772, 816, 836, 839, 846, 850, 861, 885, 905, 914, 941, 947, 961, 982, 989, 996, 1017, 1032, 1035, 1060, 1072, 1084, 1084, 1114, 1121, 1126, 1135, 1155, 1156, 1173, 1182, 1195, 1198, 1199, 1220, 1226, 1252, 1256, 1263, 1278, 1293, 1319, 1328, 1330, 1333, 1351, 1353, 1368, 1372, 1382, 1387, 1394, 1400, 1402, 1411, 1417, 1435, 1465, 1474, 1479, 1485, 1490, 1495, 1498, 1503, 1504, 1510, 1512, 1518, 1522, 1540, 1579, 1623, 1682, 2999, 3018, 3019, 3023, 3027, 3028, 3032, 3035, 3047, 3058, 3062, 3066, 3077, 3081, 3087, 3093, 3104, 3145, 3151, 3172, 3178, 3190, 3499, 3504, 3606, 3866
Zero-point energy: 268.8 kcal/mol
Entropy at 298.15 K (vibrations below 60 cm^-1 counted as 60): 617.2 J/(mol K)
Rotational constants (GHz): 0.425, 0.221, 0.182